# Isomers, calculated (gas phase, 298.15 K)

## C10H16O (±0.9 kJ/mol)

isomer: enthalpy above the lowest of these (kJ/mol)
CC(=O)C[C@H]1CC[C@@H]1C1CC1: 0.0
CC(=O)C[C@H]1CC[C@H]1C1CC1: 1.6

## C12H14O3 (±1 kJ/mol)

O=C(O)[C@H]1C[C@@H](Cc2ccccc2)CO1: 0.0
O=C(O)[C@H]1C[C@H](Cc2ccccc2)CO1: 1.9

## C6H8ClFN4O2S3 (±1.1 kJ/mol)

CN1[C@H](F)C[C@H](Cl)[C@@]1(S)S(=O)(=O)c1nnsn1: 0.0
CN1[C@H](F)C[C@@H](Cl)[C@]1(S)S(=O)(=O)c1nnsn1: 1.3
CN1[C@H](F)C[C@@H](Cl)[C@@]1(S)S(=O)(=O)c1nnsn1: 11.4
CN1[C@H](F)C[C@H](Cl)[C@]1(S)S(=O)(=O)c1nnsn1: 20.8

## C7H13NO (±0.8 kJ/mol)

CN(C)/C=C/C[C@H]1CO1: 0.0
CN(C)/C=C\C[C@H]1CO1: 16.5

## C5H12N2O2 (±1.7 kJ/mol)

C[C@H](CCCN)ON=O: 0.0
CN(C)CCC[N+](=O)[O-]: 50.1

## C17H21N3OS3 (±4 kJ/mol)

N[C@]12CCC[C@]1(/N=N/c1ccccc1)CS[C@H]2C(=O)[C@H]1CSCS1: 0.0
N#C[C@]12CC[C@@]1(Sc1ccccc1CN)C[C@@H](OC1(S)CNC1)S2: 108.2

## C7H11NO3 (±0.9 kJ/mol)

O=[N+]([O-])[C@H]1CO[C@@H]2CC[C@@H]2C1: 0.0
O=[N+]([O-])[C@H]1CO[C@H]2CC[C@H]2C1: 2.6
O=[N+]([O-])[C@H]1CO[C@@H]2CC[C@H]2C1: 32.6
O=[N+]([O-])[C@H]1CO[C@H]2CC[C@@H]2C1: 32.9

## C13H20 (±2 kJ/mol)

Cc1cccc(CCC(C)(C)C)c1: 0.0
CCc1cccc(CCC(C)C)c1: 7.9
CCCCc1cccc(C(C)C)c1: 9.6
CC[C@H](c1ccccc1)C(C)(C)C: 13.2
CC(C)C(c1ccccc1)C(C)C: 15.1